## Conformers (calculated, gas phase, atoms numbered as in the SMILES, hydrogens last, ±0.4 kJ/mol)

### OCC[C@H]1CC[C@H]2C[C@@H](S)N[C@]23OCC[C@@H]13

| conformer | shape | ΔE (kJ/mol) |
| --- | --- | --- |
| 1 | H17-O1-C2-C3 64°; O1-C2-C3-C4 57°; C2-C3-C4-C5 59°; C8-C9-S10-H31 58° | 0.0 |
| 2 | H17-O1-C2-C3 176°; O1-C2-C3-C4 174°; C2-C3-C4-C5 59°; C8-C9-S10-H31 59° | 2.1 |
| 3 | H17-O1-C2-C3 179°; O1-C2-C3-C4 59°; C2-C3-C4-C5 58°; C8-C9-S10-H31 -86° | 3.5 |
| 4 | H17-O1-C2-C3 57°; O1-C2-C3-C4 176°; C2-C3-C4-C5 154°; C8-C9-S10-H31 59° | 4.8 |
| 5 | H17-O1-C2-C3 -84°; O1-C2-C3-C4 62°; C2-C3-C4-C5 -72°; C8-C9-S10-H31 -169°; hydrogen bond O1-H···N11 2.06 Å | 5.2 |

### OCC[C@H]1CC[C@H]2C[C@@H](S)N[C@@]23OCC[C@@H]13

| conformer | shape | ΔE (kJ/mol) |
| --- | --- | --- |
| 1 | H17-O1-C2-C3 -64°; O1-C2-C3-C4 -55°; C2-C3-C4-C5 -178°; C8-C9-S10-H31 55° | 0.0 |
| 2 | H17-O1-C2-C3 60°; O1-C2-C3-C4 -177°; C2-C3-C4-C5 179°; C8-C9-S10-H31 55° | 1.3 |
| 3 | H17-O1-C2-C3 -63°; O1-C2-C3-C4 -55°; C2-C3-C4-C5 -179°; C8-C9-S10-H31 -156° | 6.1 |
| 4 | H17-O1-C2-C3 -60°; O1-C2-C3-C4 171°; C2-C3-C4-C5 60°; C8-C9-S10-H31 53°; C3 on C4 axial; C8 on C7 equatorial; N11 on C12 equatorial; O13 on C12 axial; C15 on C16 equatorial | 8.6 |
| 5 | H17-O1-C2-C3 -179°; O1-C2-C3-C4 -176°; C2-C3-C4-C5 177°; C8-C9-S10-H31 -159° | 11.8 |

### OCC[C@H]1CC[C@H]2CC[C@H]2C[C@H]1Oc1ccc2cnncc2c1

| conformer | shape | ΔE (kJ/mol) |
| --- | --- | --- |
| 1 | H24-O1-C2-C3 177°; O1-C2-C3-C4 58°; C2-C3-C4-C5 71°; C11-C12-O13-C14 -80°; C12-O13-C14-C15 -179° | 0.0 |
| 2 | H24-O1-C2-C3 -64°; O1-C2-C3-C4 -170°; C2-C3-C4-C5 -180°; C11-C12-O13-C14 -81°; C12-O13-C14-C15 -180° | 3.1 |
| 3 | H24-O1-C2-C3 -66°; O1-C2-C3-C4 -52°; C2-C3-C4-C5 -178°; C11-C12-O13-C14 -74°; C12-O13-C14-C15 -11° | 3.3 |
| 4 | H24-O1-C2-C3 -59°; O1-C2-C3-C4 -176°; C2-C3-C4-C5 78°; C11-C12-O13-C14 -81°; C12-O13-C14-C15 -179° | 5.5 |
| 5 | H24-O1-C2-C3 64°; O1-C2-C3-C4 170°; C2-C3-C4-C5 56°; C11-C12-O13-C14 -161°; C12-O13-C14-C15 -175° | 8.4 |